Reaction enthalpies from bond strengths (computed, gas phase, 298.15 K, bond dissociation enthalpies in kJ/mol, from a machine-learned potential, ±3 kJ/mol)

C=Cc1cccc(OCC(C)C)c1 + ammonia, N -> C=Cc1cccc(N)c1 + CC(C)CO; broken C-O in C=Cc1cccc(OCC(C)C)c1 427.0, N-H in ammonia, N 448.6; formed C-N in C=Cc1cccc(N)c1 435.2, O-H in CC(C)CO 437.0; ΔH 875.6 - 872.2 = 3.4 kJ/mol

C=Cc1cccc(OCCc2ccccc2)c1 + methane, C -> Cc1cccc(OCCc2ccccc2)c1 + ethylene, C=C; broken C-C in C=Cc1cccc(OCCc2ccccc2)c1 483.6, C-H in methane, C 438.0; formed C-C in Cc1cccc(OCCc2ccccc2)c1 430.6, C-H in ethylene, C=C 462.1; ΔH 921.6 - 892.7 = 28.9 kJ/mol